## Bond dissociation enthalpies (computed, isolated molecules, 298.15 K, ±0.02 eV)

### FC(F)C=CCS

bond,radicals formed,bond dissociation enthalpy (eV)
C-F,[F] (fluorine atom) + F[CH]C=CCS,4.563
C-C,F[CH]F + [CH]=CCS,4.575
C-C,[CH]=CC(F)F + [CH2]S,4.162
C-S,[CH2]C=CC(F)F + [SH] (sulfanyl radical),2.628
C-H,F[C](F)C=CCS + [H] (hydrogen atom),3.941
C-H,FC(F)[C]=CCS + [H] (hydrogen atom),4.895
C-H,FC(F)C=[C]CS + [H] (hydrogen atom),4.705
C-H,FC(F)C=C[CH]S + [H] (hydrogen atom),3.589
S-H,FC(F)C=CC[S] + [H] (hydrogen atom),3.811

### FC=CCC(F)(F)F

bond,radicals formed,bond dissociation enthalpy (eV)
C-F,[F] (fluorine atom) + [CH]=CCC(F)(F)F,5.393
C-C,[CH]=CF + [CH2]C(F)(F)F,4.644
C-C,[CH2]C=CF + F[C](F)F,3.731
C-F,FC=CC[C](F)F + [F] (fluorine atom),5.543
C-H,F[C]=CCC(F)(F)F + [H] (hydrogen atom),4.935
C-H,FC=[C]CC(F)(F)F + [H] (hydrogen atom),4.940
C-H,FC=C[CH]C(F)(F)F + [H] (hydrogen atom),3.868

### FC=CCCc1ccccc1

bond,radicals formed,bond dissociation enthalpy (eV)
C-F,[F] (fluorine atom) + [CH]=CCCc1ccccc1,5.387
C-C,[CH]=CF + [CH2]Cc1ccccc1,4.555
C-C,[CH2]C=CF + [CH2]c1ccccc1 (benzyl radical),2.730
C-C,[CH2]CC=CF + [c]1ccccc1 (phenyl radical),4.475
C-H,F[C]=CCCc1ccccc1 + [H] (hydrogen atom),4.901
C-H,FC=[C]CCc1ccccc1 + [H] (hydrogen atom),4.845
C-H,FC=C[CH]Cc1ccccc1 + [H] (hydrogen atom),3.776
C-H,FC=CC[CH]c1ccccc1 + [H] (hydrogen atom),3.827
C-H,FC=CCCc1[c]cccc1 + [H] (hydrogen atom),4.873
C-H,FC=CCCc1c[c]ccc1 + [H] (hydrogen atom),4.878
C-H,FC=CCCc1cc[c]cc1 + [H] (hydrogen atom),4.896

### FC=CCc1ccccc1

bond,radicals formed,bond dissociation enthalpy (eV)
C-F,[F] (fluorine atom) + [CH]=CCc1ccccc1,5.388
C-C,[CH]=CF + [CH2]c1ccccc1 (benzyl radical),3.998
C-C,[CH2]C=CF + [c]1ccccc1 (phenyl radical),3.811
C-H,F[C]=CCc1ccccc1 + [H] (hydrogen atom),4.908
C-H,FC=[C]Cc1ccccc1 + [H] (hydrogen atom),4.836
C-H,FC=C[CH]c1ccccc1 + [H] (hydrogen atom),3.427
C-H,FC=CCc1[c]cccc1 + [H] (hydrogen atom),4.883
C-H,FC=CCc1c[c]ccc1 + [H] (hydrogen atom),4.880
C-H,FC=CCc1cc[c]cc1 + [H] (hydrogen atom),4.897

### FCC=CCBr

bond,radicals formed,bond dissociation enthalpy (eV)
C-F,[F] (fluorine atom) + [CH2]C=CCBr,4.160
C-C,[CH2]F + [CH]=CCBr,4.454
C-C,[CH]=CCF + [CH2]Br,4.391
C-Br,[CH2]C=CCF + [Br] (bromine atom),2.431
C-H,F[CH]C=CCBr + [H] (hydrogen atom),3.614
C-H,FC[C]=CCBr + [H] (hydrogen atom),4.807
C-H,FCC=[C]CBr + [H] (hydrogen atom),4.698
C-H,FCC=C[CH]Br + [H] (hydrogen atom),3.699

### FCC=CCc1ccccc1

bond,radicals formed,bond dissociation enthalpy (eV)
C-F,[F] (fluorine atom) + [CH2]C=CCc1ccccc1,4.235
C-C,[CH2]F + [CH]=CCc1ccccc1,4.459
C-C,[CH]=CCF + [CH2]c1ccccc1 (benzyl radical),3.887
C-C,[CH2]C=CCF + [c]1ccccc1 (phenyl radical),3.831
C-H,F[CH]C=CCc1ccccc1 + [H] (hydrogen atom),3.666
C-H,FC[C]=CCc1ccccc1 + [H] (hydrogen atom),4.796
C-H,FCC=[C]Cc1ccccc1 + [H] (hydrogen atom),4.701
C-H,FCC=C[CH]c1ccccc1 + [H] (hydrogen atom),3.474
C-H,FCC=CCc1[c]cccc1 + [H] (hydrogen atom),4.887
C-H,FCC=CCc1c[c]ccc1 + [H] (hydrogen atom),4.878
C-H,FCC=CCc1cc[c]cc1 + [H] (hydrogen atom),4.897